## Electron affinities of radicals, computed (isolated molecules, 298.15 K, ±1.8 kJ/mol)

{"radical": "CC#CC1C[N]1", "anion": "CC#CC1C[N-]1", "electron_affinity_kj_per_mol": 106.2}